Electron affinities of radicals (calculated, gas phase, 298.15 K, machine-learned potential, ±2 kJ/mol):

radical: anion | electron affinity (kJ/mol)
CC(=O)OCCCC[NH]: CC(=O)OCCCC[NH-] | 90
CC(=O)OCC[CH]C(N)=O: CC(=O)OCC[CH-]C(N)=O | 164
[CH2]C(=O)OCCCC(C)(C)C: [CH2-]C(=O)OCCCC(C)(C)C | 175
CC(=O)OCCC[CH]C(=O)O: CC(=O)OCCC[CH-]C(=O)O | 181
[CH2]C(=O)OCCCCF: [CH2-]C(=O)OCCCCF | 183
[CH2]C(=O)NCCC[N+](=O)[O-]: [CH2-]C(=O)NCCC[N+](=O)[O-] | 185
[CH2]C(=O)OCCCCN: [CH2-]C(=O)OCCCCN | 187
[CH2]C(=O)OCCCCC(=O)O: [CH2-]C(=O)OCCCCC(=O)O | 188
[CH2]C(=O)OCCCC=O: [CH2-]C(=O)OCCCC=O | 197
CC(=O)OCC[CH]C=O: CC(=O)OCC[CH-]C=O | 197
[CH2]C(=O)OCCCCCO: [CH2-]C(=O)OCCCCCO | 207
CC(=O)OCCCCC[O]: CC(=O)OCCCCC[O-] | 212
[CH2]C(=O)OCCCC(N)=O: [CH2-]C(=O)OCCCC(N)=O | 230
CC(=O)OCCCC([NH])=O: CC(=O)OCCCC([NH-])=O | 295
CC(=O)[N]CCC[N+](=O)[O-]: CC(=O)[N-]CCC[N+](=O)[O-] | 306
CC(=O)OCCCCC([O])=O: CC(=O)OCCCCC(=O)[O-] | 336